Computed bond dissociation enthalpies (gas phase, 298.15 K, ±0.02 eV):

Cc1nnc(F)s1

{"bond": "C-F", "radicals_formed": "Cc1nn[c]s1 + [F]", "bond_dissociation_enthalpy_ev": 5.321}
{"bond": "C-C", "radicals_formed": "[CH3] + Fc1nn[c]s1", "bond_dissociation_enthalpy_ev": 4.659}
{"bond": "C-H", "radicals_formed": "[CH2]c1nnc(F)s1 + [H]", "bond_dissociation_enthalpy_ev": 3.959}

Cc1nnc(OC#N)o1

{"bond": "C-C", "radicals_formed": "[CH3] + N#COc1nn[c]o1", "bond_dissociation_enthalpy_ev": 5.143}
{"bond": "C-H", "radicals_formed": "[CH2]c1nnc(OC#N)o1 + [H]", "bond_dissociation_enthalpy_ev": 4.015}
{"bond": "C-O", "radicals_formed": "Cc1nn[c]o1 + N#C[O]", "bond_dissociation_enthalpy_ev": 3.436}
{"bond": "C-O", "radicals_formed": "Cc1nnc([O])o1 + [C]#N", "bond_dissociation_enthalpy_ev": 3.052}